Reaction enthalpies from bond strengths, computed (gas phase, 298.15 K, bond dissociation enthalpies in kJ/mol, ±2 kJ/mol)

CSc1cc(O)ccn1 + O (water) -> CO (methanol) + Oc1ccnc(S)c1: ΔH 60.9 kJ/mol
  broken: C-S in CSc1cc(O)ccn1 310.7, O-H in O (water) 496.4
  formed: C-O in CO (methanol) 384.1, S-H in Oc1ccnc(S)c1 362.1

O=[N+]([O-])CC#CCF + ClCl (chlorine) -> Cl (hydrogen chloride) + O=[N+]([O-])CC#CC(F)Cl: ΔH -112.0 kJ/mol
  broken: H-C in O=[N+]([O-])CC#CCF 371.9, Cl-Cl in ClCl (chlorine) 242.0
  formed: H-Cl in Cl (hydrogen chloride) 431.1, C-Cl in O=[N+]([O-])CC#CC(F)Cl 294.8

O=COCCC(=O)O + BrBr (bromine) -> O=C(O)CBr + O=COCBr: ΔH 16.0 kJ/mol
  broken: C-C in O=COCCC(=O)O 358.1, Br-Br in BrBr (bromine) 192.5
  formed: C-Br in O=C(O)CBr 259.6, C-Br in O=COCBr 275.0

C=CCC=CCC1CC1 + OO (hydrogen peroxide) -> O (water) + C=CCC=C(O)CC1CC1: ΔH -293.6 kJ/mol
  broken: H-C in C=CCC=CCC1CC1 454.3, O-O in OO (hydrogen peroxide) 209.5
  formed: H-O in O (water) 496.4, C-O in C=CCC=C(O)CC1CC1 461.0

COC(O)CCCO + F (hydrogen fluoride) -> OCCCF + COCO: ΔH 71.5 kJ/mol
  broken: C-C in COC(O)CCCO 379.8, F-H in F (hydrogen fluoride) 570.3
  formed: C-F in OCCCF 476.1, C-H in COCO 402.5

C=CC=CC(=O)S + O (water) -> O=C(O)S + C=CC=C (1,3-butadiene): ΔH 1.1 kJ/mol
  broken: C-C in C=CC=CC(=O)S 397.0, O-H in O (water) 496.4
  formed: C-O in O=C(O)S 424.7, C-H in C=CC=C (1,3-butadiene) 467.6